Calculated geometry (gas phase, Å, at the energy minimum):

26
C8H13NO4
H 3.1281 1.5155 -2.3865
H 1.3346 -0.8467 1.3214
C 2.3553 2.2391 -2.6355
H -1.3639 -3.8005 2.3292
C -0.5382 1.6075 -0.9910
C -1.3823 -1.4498 1.1591
H 2.8078 3.1879 -2.9086
H 1.7352 1.8711 -3.4535
H -1.2133 -0.3987 -1.3793
H 0.8633 -1.4134 -0.2780
C 1.5999 0.5690 -0.2122
C -1.6459 -2.9432 2.9346
O 1.5539 2.5216 -1.4923
H -0.8721 1.9547 -1.9667
O 2.7917 0.7000 -0.0292
H -2.3278 0.5762 -0.4369
O -1.0393 -1.7513 2.4200
O -2.1502 -2.1039 0.5007
N 0.8921 1.3603 -1.0904
C 0.8112 -0.5667 0.4113
H -0.7169 2.4120 -0.2707
H -1.2709 -3.0464 3.9458
H -2.7281 -2.8457 2.9326
C -0.6549 -0.2183 0.6800
H -0.6953 0.5239 1.4814
C -1.2739 0.3460 -0.5854
SMILES: COC(=O)[C@@H]1CCN(OC)C(=O)C1